Reaction energies (computed, gas phase, 298.15 K, from a machine-learned potential, ±0.03 eV)

reaction: type, heat of reaction (eV), ΔG (eV), log10 K
- C=Cc1cc(CO)on1 → C=Cc1cc(C=O)on1 + [H][H] (hydrogen): loss of hydrogen from the alcohol, 0.760, 0.410, -6.9
- C=Cc1cc(CO)on1 + C (methane) → C=C (ethylene) + Cc1cc(CO)on1: exchange of groups with methane, 0.232, 0.192, -3.3
- C=Cc1cc(CO)on1 + [H][H] (hydrogen) → CCc1cc(CO)on1: hydrogenation of the C=C bond, -1.265, -0.891, 15.1
- C=Cc1cc(CO)on1 + O (water) → OCCc1cc(CO)on1: addition of water to the C=C bond, -0.399, 0.113, -1.9
- C=Cc1cc(Cc2ccccc2)no1 + O[N+](=O)[O-] (nitric acid) → C=Cc1cc(Cc2ccccc2[N+](=O)[O-])no1 + O (water): nitration of the aromatic ring with nitric acid, -1.238, -1.154, 19.5
- C=Cc1cc(Cc2ccccc2)no1 + ClCl (chlorine) → C=Cc1onc(Cc2ccccc2)c1Cl + Cl (hydrogen chloride): chlorination of the aromatic ring, -1.138, -1.104, 18.7
- C=Cc1cc(Cc2ccccc2)no1 + [H][H] (hydrogen) → CCc1cc(Cc2ccccc2)no1: hydrogenation of the C=C bond, -1.252, -0.889, 15.0
- C=Cc1cc(Cc2ccccc2)no1 + ClCl (chlorine) → C=Cc1cc(C(Cl)c2ccccc2)no1 + Cl (hydrogen chloride): chlorination of a saturated carbon, -1.152, -1.122, 19.0
- C=Cc1cc(Cl)on1 + Cl (hydrogen chloride) → ClCCc1cc(Cl)on1: addition of hydrogen chloride to the C=C bond, -0.558, -0.102, 1.7
- C=Cc1cc(Cl)on1 + [H][H] (hydrogen) → CCc1cc(Cl)on1: hydrogenation of the C=C bond, -1.262, -0.903, 15.3
- C=Cc1cc(Cl)on1 + BrBr (bromine) → Clc1cc(C(Br)CBr)no1: addition of bromine to the C=C bond, -1.062, -0.576, 9.7
- C=Cc1cc(Cl)on1 + Br (hydrogen bromide) → CC(Br)c1cc(Cl)on1: addition of hydrogen bromide to the C=C bond, -0.675, -0.218, 3.7
- C=Cc1cc(F)on1 + Br (hydrogen bromide) → Fc1cc(CCBr)no1: addition of hydrogen bromide to the C=C bond, -0.642, -0.183, 3.1
- C=Cc1cc(F)on1 + Cl (hydrogen chloride) → Fc1cc(CCCl)no1: addition of hydrogen chloride to the C=C bond, -0.556, -0.101, 1.7
- C=Cc1cc(F)on1 + O (water) → OCCc1cc(F)on1: addition of water to the C=C bond, -0.378, 0.116, -2.0
- C=Cc1cc(F)on1 + C=CC=C (1,3-butadiene) → Fc1cc(C2CC=CCC2)no1: Diels-Alder reaction with 1,3-butadiene, -1.668, -1.042, 17.6
- C=Cc1cc(N(C)C)no1 + BrBr (bromine) → CN(C)c1cc(C(Br)CBr)on1: addition of bromine to the C=C bond, -1.052, -0.555, 9.4
- C=Cc1cc(N(C)C)no1 + C (methane) → C=C (ethylene) + Cc1cc(N(C)C)no1: exchange of groups with methane, 0.269, 0.213, -3.6
- C=Cc1cc(N(C)C)no1 + Br (hydrogen bromide) → CC(Br)c1cc(N(C)C)no1: addition of hydrogen bromide to the C=C bond, -0.633, -0.166, 2.8
- C=Cc1cc(N(C)C)no1 + Cl (hydrogen chloride) → CN(C)c1cc(CCCl)on1: addition of hydrogen chloride to the C=C bond, -0.535, -0.091, 1.5
- C=Cc1cc(NC(C)=O)on1 + [H][H] (hydrogen) → CCc1cc(NC(C)=O)on1: hydrogenation of the C=C bond, -1.252, -0.888, 15.0
- C=Cc1cc(NC(C)=O)on1 + ClCl (chlorine) → C=Cc1cc(NC(=O)CCl)on1 + Cl (hydrogen chloride): chlorination of a saturated carbon, -1.126, -1.073, 18.1
- C=Cc1cc(NC(C)=O)on1 + O[N+](=O)[O-] (nitric acid) → C=Cc1noc(NC(C)=O)c1[N+](=O)[O-] + O (water): nitration of the aromatic ring with nitric acid, -1.042, -0.946, 16.0
- C=Cc1cc(NC(C)=O)on1 + Br (hydrogen bromide) → CC(=O)Nc1cc(C(C)Br)no1: addition of hydrogen bromide to the C=C bond, -0.659, -0.190, 3.2
- C=Cc1cc(O)no1 + Cl (hydrogen chloride) → CC(Cl)c1cc(O)no1: addition of hydrogen chloride to the C=C bond, -0.515, -0.060, 1.0
- C=Cc1cc(O)no1 + BrBr (bromine) → Oc1cc(C(Br)CBr)on1: addition of bromine to the C=C bond, -1.030, -0.548, 9.3
- C=Cc1cc(O)no1 + O (water) → OCCc1cc(O)no1: addition of water to the C=C bond, -0.320, 0.151, -2.6
- C=Cc1cc(O)no1 + [H][H] (hydrogen) → CCc1cc(O)no1: hydrogenation of the C=C bond, -1.249, -0.889, 15.0
- C=Cc1cc(OC)on1 + ClCl (chlorine) → C=Cc1noc(OC)c1Cl + Cl (hydrogen chloride): chlorination of the aromatic ring, -1.003, -0.999, 16.9
- C=Cc1cc(OC)on1 + [H][H] (hydrogen) → CCc1cc(OC)on1: hydrogenation of the C=C bond, -1.248, -0.887, 15.0
- C=Cc1cc(OC)on1 + Cl (hydrogen chloride) → COc1cc(C(C)Cl)no1: addition of hydrogen chloride to the C=C bond, -0.596, -0.138, 2.3
- C=Cc1cc(OC)on1 + C=CC=C (1,3-butadiene) → COc1cc(C2CC=CCC2)no1: Diels-Alder reaction with 1,3-butadiene, -1.656, -1.025, 17.3